## Computed reaction enthalpies from bond strengths (isolated molecules, 298.15 K, bond dissociation enthalpies in kcal/mol, from a machine-learned potential, ±0.5 kcal/mol)

CCCC(=O)OCOC(C)=O + O → CC(=O)OCOC(=O)O + CCC: ΔH -0.4 kcal/mol
  broken: C-C in CCCC(=O)OCOC(C)=O 94.2, O-H in O 118.6
  formed: C-O in CC(=O)OCOC(=O)O 111.8, C-H in CCC 101.4